**Bonds broken and formed (computed, gas phase, 298.15 K, bond dissociation enthalpies in kJ/mol, machine-learned potential, ±2 kJ/mol)**

COC(=O)c1nc(CN)cs1 + chloromethane (CCl) → methane (C) + COC(=O)c1nc(CN)c(Cl)s1: ΔH -2.6 kJ/mol
  broken: H-C in COC(=O)c1nc(CN)cs1 495.1, C-Cl in chloromethane (CCl) 349.7
  formed: H-C in methane (C) 438.0, C-Cl in COC(=O)c1nc(CN)c(Cl)s1 409.4